Conformers, computed (gas phase, atoms numbered as in the SMILES, hydrogens last, machine-learned potential, ±0.1 kcal/mol):

**C#C[C@@H]1CCCCC[C@@H]1C(C)C**

conformer,shape,ΔE (kcal/mol)
1,C8-C9-C10-C11 66°,0.00
2,C8-C9-C10-C11 -171°,0.65
3,C8-C9-C10-C11 50°,1.80
4,C8-C9-C10-C11 84°,1.98
5,C8-C9-C10-C11 179°,2.88

**C#C[C@@H]1CCCCC[C@H]1C(C)C**

conformer,shape,ΔE (kcal/mol)
1,C8-C9-C10-C11 52°,0.00
2,C8-C9-C10-C11 56°,1.08
3,C8-C9-C10-C11 -47°,2.08
4,C8-C9-C10-C11 68°,2.28
5,C8-C9-C10-C11 -175°,3.50

**C=Cc1c(Cl)ncc(C(C)=O)c1O**

conformer,shape,ΔE (kcal/mol)
1,C1-C2-C3-C4 -179°; C7-C8-C9-C10 0°; C8-C12-O13-H21 0°; hydrogen bond O13-H···O11 1.65 Å,0.00
2,C1-C2-C3-C4 38°; C7-C8-C9-C10 -1°; C8-C12-O13-H21 1°; hydrogen bond O13-H···O11 1.68 Å,1.25
3,C1-C2-C3-C4 134°; C7-C8-C9-C10 -161°; C8-C12-O13-H21 175°,7.81
4,C1-C2-C3-C4 -131°; C7-C8-C9-C10 -163°; C8-C12-O13-H21 -178°,7.82